**Geometry and vibrations (computed, gas phase, Å, at the energy minimum)**

**CC[C@@H]1C[C@@H](/N=C/c2c[nH]c3c(NN)cccc23)CO[C@@H]1N(C)C, C18H27N5O**

51
C18H27N5O
H -2.4766 2.1379 -7.2516
C -0.7050 -0.6436 -2.7771
C 3.1716 0.6956 4.6787
H 0.1969 -1.9211 4.8613
H -0.9906 0.6487 1.6866
H 0.3835 -3.2014 2.1005
C 1.6802 0.1099 1.0993
H -0.8865 2.0872 -1.7007
H -0.6651 -2.6010 -3.8227
O 2.1280 -0.2374 2.3944
H 0.7479 -3.9227 3.6577
N -2.3859 1.2581 -6.7600
C -1.9503 2.7479 -4.8846
C -1.0881 0.6465 -3.2918
H -2.2009 -0.0112 -8.2640
H -1.4128 -1.2628 -5.8493
H -0.0007 -2.0532 -1.2956
C -1.1618 1.9304 -2.7317
H 3.8193 0.2696 3.9213
C 1.2221 0.2056 3.3856
H -0.8281 0.0320 3.8991
H 1.5991 0.4635 6.6756
N -1.6240 0.3033 -7.4967
C -0.1216 -0.5236 3.2756
H 1.0363 1.2882 3.2035
N -0.0911 -0.1378 -0.5179
C -0.2351 -0.9924 -1.4558
H 0.6367 -1.7058 0.6913
H 0.1230 0.0105 5.8314
H 1.7818 -2.6400 3.0198
H -1.5036 -1.0287 1.6835
C -1.4603 0.4416 -4.6338
C -0.8598 -1.5419 -3.8087
H 3.0768 1.7776 4.4942
C -0.6408 -0.3764 1.8362
C -0.1158 -1.9579 3.8176
C -1.9070 1.4844 -5.4534
N -1.3258 -0.8993 -4.9171
H 0.8170 1.6266 5.5900
H 2.4814 -0.1497 0.4100
C 1.0553 0.5610 5.7384
N 1.8765 0.0269 4.6638
H 3.6256 0.5526 5.6574
H 1.4946 1.1890 1.0316
H -0.7865 0.7292 -7.8832
C -1.5929 2.9632 -3.5424
H -1.1528 -2.3059 3.8149
C 0.7542 -2.9852 3.1015
C 0.4015 -0.6378 0.7503
H -1.6556 3.9664 -3.1451
H -2.2840 3.5832 -5.4879

Vibrational wavenumbers, cm⁻¹: 16, 27, 30, 48, 68, 77, 103, 109, 132, 152, 173, 186, 199, 209, 237, 243, 254, 258, 265, 282, 293, 322, 337, 346, 366, 401, 402, 421, 427, 448, 471, 490, 526, 541, 549, 554, 573, 592, 624, 637, 667, 690, 748, 749, 771, 783, 795, 808, 823, 825, 877, 889, 891, 918, 937, 943, 972, 977, 978, 1003, 1029, 1046, 1055, 1069, 1075, 1082, 1099, 1111, 1113, 1123, 1125, 1128, 1150, 1164, 1170, 1178, 1199, 1213, 1231, 1258, 1267, 1283, 1291, 1294, 1306, 1318, 1323, 1327, 1340, 1346, 1376, 1379, 1380, 1389, 1398, 1402, 1404, 1412, 1420, 1428, 1440, 1446, 1455, 1473, 1481, 1491, 1494, 1504, 1505, 1509, 1510, 1516, 1518, 1524, 1540, 1583, 1633, 1672, 1681, 1693, 2812, 2934, 2940, 2989, 2994, 3012, 3018, 3024, 3036, 3044, 3073, 3081, 3091, 3094, 3107, 3110, 3139, 3141, 3164, 3168, 3193, 3228, 3250, 3441, 3506, 3577, 3656
Zero-point energy: 278.2 kcal/mol
Entropy at 298.15 K (vibrations below 60 cm^-1 counted as 60): 660.0 J/(mol K)
Rotational constants (GHz): 0.684, 0.081, 0.077

**CC[C@@H]1C[C@@H](/N=C/c2c[nH]c3c(NN)cccc23)CO[C@H]1N(C)C, C18H27N5O**

51
C18H27N5O
H 1.7596 -1.3067 4.7809
H -6.8979 -0.6525 -3.2234
C -0.9599 -0.3591 -3.0381
C -1.8892 0.8308 -0.9017
C -3.7244 -0.8600 -3.5333
N -6.0038 -0.2031 -3.3599
H 4.3972 0.7334 1.2075
H 2.0664 -3.1437 2.4679
H -3.0298 -1.8385 -5.2970
H 0.0922 -0.1874 -2.8587
H -0.4652 1.8975 3.4363
O 0.8553 0.4368 3.0039
C 0.5166 1.8064 2.9775
C 2.2625 0.5694 1.0295
H -5.0348 0.4288 -1.3922
C -1.3777 -1.0501 -4.1584
C 3.6729 0.4022 0.4571
H 1.5912 -2.0564 1.1693
H 1.5672 -0.0682 0.4791
H -6.1029 0.4846 -4.1007
N 2.5537 -1.1540 2.8069
H 1.2470 2.3808 3.5640
H 0.6470 -2.0963 2.6685
C -3.2987 -0.1471 -2.4054
H -3.5568 1.4694 0.4053
C 2.1747 0.1947 2.5087
C 2.7104 -1.3633 4.2389
C -3.1892 0.9776 -0.4779
C 4.0234 -1.0039 -0.0121
H 2.8679 0.8501 3.0594
N -0.7395 1.8649 0.9169
H 3.1498 -2.3456 4.4082
C -2.7400 -1.2902 -4.4091
H 2.5766 2.6620 1.3657
C -0.6947 1.3058 -0.2266
N -4.0319 0.3828 -1.3705
C 1.6565 -2.1582 2.2495
H 1.8132 2.3182 -0.1659
H 4.0077 -1.7062 0.8173
H 0.2403 1.1528 -0.7717
H 5.0162 -1.0228 -0.4611
H 0.3682 3.4309 1.6281
C -1.9376 0.1089 -2.1454
H 3.3863 -0.6114 4.6437
H -0.6481 -1.4166 -4.8668
C 0.4807 2.3442 1.5535
H -5.2141 -1.5488 -4.6728
H 3.7755 1.0891 -0.3878
C 1.8192 2.0312 0.8877
N -5.0724 -1.2171 -3.7276
H 3.3130 -1.3458 -0.7670

Vibrational wavenumbers, cm⁻¹: 15, 22, 34, 58, 73, 98, 105, 109, 114, 157, 170, 196, 205, 215, 217, 223, 246, 254, 262, 270, 294, 307, 318, 327, 368, 374, 403, 424, 430, 465, 489, 503, 514, 541, 552, 559, 579, 599, 611, 644, 666, 680, 737, 763, 767, 782, 800, 824, 848, 850, 868, 871, 887, 918, 934, 949, 962, 969, 976, 990, 995, 1029, 1036, 1060, 1072, 1081, 1084, 1098, 1113, 1118, 1124, 1131, 1140, 1154, 1161, 1185, 1197, 1205, 1215, 1256, 1264, 1270, 1290, 1297, 1305, 1316, 1329, 1333, 1339, 1352, 1356, 1363, 1376, 1383, 1388, 1392, 1405, 1408, 1417, 1429, 1442, 1446, 1462, 1474, 1486, 1489, 1491, 1502, 1502, 1505, 1511, 1516, 1523, 1530, 1538, 1588, 1631, 1671, 1681, 1701, 2947, 2971, 2993, 3006, 3008, 3012, 3021, 3032, 3046, 3049, 3056, 3069, 3077, 3088, 3100, 3115, 3116, 3135, 3140, 3166, 3184, 3201, 3270, 3444, 3511, 3580, 3658
Zero-point energy: 278.1 kcal/mol
Entropy at 298.15 K (vibrations below 60 cm^-1 counted as 60): 659.9 J/(mol K)
Rotational constants (GHz): 0.451, 0.108, 0.100

**CC[C@@H]1C[C@@H](/N=C\c2c[nH]c3c(NN)cccc23)CO[C@@H]1N(C)C, C18H27N5O**

51
C18H27N5O
H 4.8655 -2.1227 -4.2645
H 1.0984 -3.1499 1.3104
H -3.8559 0.1546 -0.3691
H -5.7604 1.5754 -0.0747
H 3.0049 -0.9616 0.5329
C -2.4582 2.5727 3.1253
H -1.5713 2.8526 3.6747
H 2.3225 2.1934 -1.4050
C 4.6572 -1.3350 -3.5417
H 2.7064 -2.8916 1.9748
C 1.1851 0.6815 -0.3253
H -5.8320 2.9932 3.2188
C 3.4252 -0.8754 -1.5472
H 2.2747 -4.4554 1.2853
H -3.7974 3.5715 4.4478
H 4.4328 -0.6706 -1.1644
H 5.5634 -1.1480 -2.9681
H 2.1113 -3.4280 -0.9822
H 3.2497 1.2768 -0.2099
H 1.9966 -1.1592 -3.9097
N -3.2127 0.6769 0.1959
C 2.4721 1.2040 -0.9775
C 2.1545 -3.3789 1.1704
N 1.2023 1.0678 1.0748
H 1.6141 -2.4614 -2.7697
H 2.6230 -2.7992 -4.1687
C -2.3815 1.7825 1.9654
C 2.5724 -1.4054 -0.3698
H -7.0412 3.1203 1.4202
N 3.5977 -1.7802 -2.6469
C 2.3892 -2.0523 -3.4110
H 0.3214 1.1144 -0.8399
C -3.5574 1.4565 1.2792
C -1.8552 0.4890 0.1909
C 1.1524 -0.8505 -0.4605
H -7.6077 1.6840 1.9633
H 3.7033 -3.2192 -0.3119
C -4.8267 1.8994 1.6790
H 0.5289 -1.2644 0.3326
O 2.8841 0.3606 -2.0349
H 0.6978 -1.1187 -1.4157
H 0.2018 1.5656 2.7339
N -5.9438 1.5188 0.9155
C 2.6619 -2.9181 -0.1903
H 4.3941 -0.4209 -4.0863
C -3.7061 2.9768 3.5500
C -4.8804 2.6496 2.8412
C 0.1002 1.2631 1.6930
H -1.4059 -0.1467 -0.5503
N -7.1832 2.1457 1.1710
C -1.2878 1.1664 1.2488

Vibrational wavenumbers, cm⁻¹: 14, 24, 36, 56, 77, 85, 91, 111, 130, 142, 164, 173, 189, 211, 216, 233, 250, 259, 264, 274, 301, 312, 337, 344, 366, 376, 384, 389, 425, 447, 458, 491, 507, 539, 561, 570, 589, 603, 634, 656, 669, 680, 683, 746, 763, 775, 792, 812, 823, 828, 869, 875, 882, 905, 938, 939, 948, 958, 968, 987, 993, 1009, 1058, 1064, 1072, 1081, 1083, 1102, 1108, 1119, 1131, 1140, 1152, 1169, 1180, 1189, 1199, 1216, 1221, 1250, 1260, 1280, 1290, 1310, 1320, 1321, 1324, 1331, 1341, 1343, 1344, 1351, 1375, 1396, 1397, 1405, 1412, 1420, 1428, 1433, 1440, 1452, 1470, 1477, 1483, 1489, 1492, 1505, 1508, 1513, 1514, 1514, 1515, 1529, 1537, 1576, 1637, 1672, 1675, 1690, 2983, 2991, 2998, 3009, 3014, 3020, 3035, 3047, 3049, 3079, 3082, 3087, 3096, 3100, 3108, 3111, 3114, 3120, 3143, 3186, 3202, 3210, 3274, 3446, 3555, 3569, 3675
Zero-point energy: 278.4 kcal/mol
Entropy at 298.15 K (vibrations below 60 cm^-1 counted as 60): 663.7 J/(mol K)
Rotational constants (GHz): 0.562, 0.089, 0.087

**N#Cc1ccc([C@@H]2C(=O)OC[C@@H]2O)cc1, C11H9NO3**

24
C11H9NO3
H -2.0605 -2.4027 -1.4023
C 0.7300 0.2571 -1.5529
C -1.2830 -1.6539 -1.4380
C 0.3153 -0.2333 -0.3131
H -1.5149 1.1595 0.6876
O 0.9012 0.1153 3.2684
O -1.2013 1.3606 1.5740
H 0.4764 0.1844 -3.6856
C -0.8612 -1.1543 -2.6702
C 0.1963 1.5430 1.5306
C 0.9222 0.3305 0.9357
H 1.6430 2.0320 3.0742
H -0.0401 1.8952 3.6569
C 0.9923 -0.6115 2.1324
H 0.4599 2.4754 1.0280
C -0.6965 -1.1936 -0.2669
H 1.9553 0.6299 0.7316
C 0.1507 -0.1947 -2.7283
H -1.0123 -1.5987 0.6831
C -1.4646 -1.6304 -3.8815
O 1.1292 -1.7980 2.1307
C 0.6966 1.5033 2.9632
H 1.5189 0.9965 -1.5981
N -1.9531 -2.0118 -4.8596

Vibrational wavenumbers, cm⁻¹: 37, 55, 74, 118, 140, 177, 192, 268, 272, 322, 339, 408, 413, 444, 519, 535, 552, 560, 614, 655, 712, 741, 771, 793, 836, 856, 876, 895, 936, 975, 984, 992, 1006, 1042, 1081, 1133, 1149, 1184, 1201, 1216, 1219, 1227, 1255, 1273, 1312, 1332, 1352, 1371, 1406, 1425, 1447, 1513, 1551, 1610, 1662, 1852, 2283, 3036, 3055, 3074, 3156, 3180, 3205, 3212, 3218, 3808
Zero-point energy: 114.5 kcal/mol
Entropy at 298.15 K (vibrations below 60 cm^-1 counted as 60): 466.9 J/(mol K)
Rotational constants (GHz): 1.640, 0.317, 0.301

**C1CN[C@@H]2CCC[C@@H]3CCC[C@@]32OC1, C12H21NO**

35
C12H21NO
H -1.3371 -1.5977 -2.4056
C -1.5878 -1.4476 -1.3564
H 3.3804 0.1002 -2.2281
C -2.1912 0.1777 1.3437
H -2.1909 -2.3018 -1.0519
H 0.5646 -1.7638 -0.9757
C 2.5655 -0.1072 -1.5310
C -0.3127 -1.3402 -0.4967
O 0.2809 0.8974 -1.3362
C -1.3090 0.6427 2.4931
C 2.8555 0.5702 -0.2006
C 0.7077 0.5360 0.9986
N 2.0545 -0.0060 0.8782
H 2.7058 1.6552 -0.2886
H -2.2887 -0.9118 1.3810
H -1.7263 0.3230 3.4489
C -1.6275 0.5952 -0.0127
H -3.4014 -0.2611 -0.9460
H -0.4323 -1.8754 0.4443
H 0.7461 0.4625 3.1372
H -1.6770 1.6822 -0.1055
C 0.1049 0.1030 2.3280
H -3.2008 0.5806 1.4442
C -0.1681 0.1504 -0.1947
H 3.9025 0.4001 0.0501
H 2.5321 0.1505 1.7562
C -2.3446 -0.1116 -1.1669
H 0.1028 -0.9878 2.3889
H -2.2764 0.4908 -2.0699
H -1.2797 1.7360 2.5085
H 1.4637 1.1490 -2.8954
H 0.7280 1.6389 0.9813
H 2.5648 -1.1821 -1.3513
H 0.8334 -0.4874 -2.7732
C 1.2584 0.3401 -2.1958

Vibrational wavenumbers, cm⁻¹: 73, 114, 142, 170, 196, 231, 268, 315, 321, 338, 360, 369, 416, 467, 480, 515, 549, 603, 624, 713, 729, 776, 785, 816, 838, 858, 885, 903, 908, 919, 944, 964, 991, 1000, 1010, 1027, 1048, 1073, 1085, 1100, 1127, 1136, 1147, 1160, 1173, 1192, 1198, 1225, 1238, 1250, 1261, 1275, 1282, 1289, 1301, 1316, 1326, 1336, 1341, 1354, 1364, 1380, 1382, 1386, 1388, 1396, 1412, 1429, 1486, 1490, 1491, 1492, 1494, 1497, 1506, 1510, 1515, 1527, 2920, 2968, 3007, 3019, 3023, 3026, 3041, 3052, 3056, 3066, 3068, 3074, 3078, 3079, 3081, 3085, 3096, 3100, 3118, 3144, 3522
Zero-point energy: 202.5 kcal/mol
Entropy at 298.15 K (vibrations below 60 cm^-1 counted as 60): 441.0 J/(mol K)
Rotational constants (GHz): 1.032, 0.720, 0.504

**C1CN[C@@H]2CCC[C@@H]3CCC[C@]32OC1, C12H21NO**

35
C12H21NO
C 0.1902 2.9257 -0.2539
C 1.6124 -1.5313 1.6865
C 0.2698 2.2258 -1.6340
H 1.3987 0.5854 2.0771
H 0.7918 -0.5192 -2.3534
H -1.5096 2.0444 0.8010
C -1.1420 -1.4085 -1.9596
H -0.0137 1.9542 1.7143
H -0.9694 -2.2712 -2.6045
H 0.1225 -2.1926 -0.4216
H -0.4127 3.8316 -0.2927
H 1.3048 2.0043 -1.8900
C -0.8929 -1.8031 -0.5040
C -0.5006 0.9229 -1.4379
N -0.9129 -1.0370 1.8440
H -0.0294 -2.9185 1.8777
H 2.8441 0.1439 1.1756
H -1.5740 -2.6008 -0.2020
H -1.5726 1.1562 -1.4589
C -0.1911 0.5507 0.0153
C 1.7832 -0.0758 1.2948
C -0.4321 1.8914 0.7111
H -0.4915 0.0590 -3.4135
C -0.2614 -0.2339 -2.3873
C 0.2048 -1.9031 2.1995
H 1.1828 3.2147 0.0859
O 1.2015 0.2283 0.0375
H 0.2177 -1.9283 3.2893
H 1.8780 -2.1327 0.8160
H 2.3458 -1.7675 2.4620
H -0.1513 2.8326 -2.4346
H -0.9277 -0.2234 2.4422
C -1.0686 -0.6245 0.4525
H -2.1923 -1.1271 -2.0836
H -2.1020 -0.2725 0.3491

Vibrational wavenumbers, cm⁻¹: 93, 122, 152, 168, 196, 210, 260, 281, 309, 341, 362, 407, 416, 451, 473, 511, 559, 588, 620, 688, 702, 738, 781, 803, 845, 869, 883, 900, 909, 922, 931, 952, 980, 1000, 1022, 1030, 1058, 1071, 1087, 1098, 1116, 1123, 1138, 1149, 1189, 1193, 1209, 1223, 1237, 1252, 1264, 1268, 1287, 1298, 1306, 1319, 1328, 1336, 1349, 1353, 1375, 1378, 1381, 1383, 1394, 1403, 1412, 1417, 1480, 1487, 1490, 1493, 1495, 1501, 1505, 1509, 1514, 1518, 2990, 2999, 3018, 3020, 3029, 3038, 3046, 3047, 3049, 3059, 3070, 3071, 3075, 3084, 3086, 3093, 3095, 3101, 3105, 3120, 3546
Zero-point energy: 202.4 kcal/mol
Entropy at 298.15 K (vibrations below 60 cm^-1 counted as 60): 440.0 J/(mol K)
Rotational constants (GHz): 1.013, 0.704, 0.542